## Enthalpies of homolysis (calculated, gas phase, 298.15 K, from a machine-learned potential, ±0.02 eV)

### CC(C)c1cccc(C=CCO)c1

bond	radicals formed	enthalpy of homolysis (eV)
C-O	[CH2]C=Cc1cccc(C(C)C)c1 + hydroxyl radical, [OH]	3.247
C-H	CC(C)c1cccc(C=C[CH]O)c1 + hydrogen atom, [H]	3.313
C-C	methyl radical, [CH3] + C[CH]c1cccc(C=CCO)c1	3.339
C-H	C[C](C)c1cccc(C=CCO)c1 + hydrogen atom, [H]	3.778
C-C	[CH]=Cc1cccc(C(C)C)c1 + [CH2]O	4.242
C-C	isopropyl radical, C[CH]C + OCC=Cc1c[c]ccc1	4.371
C-H	[CH2]C(C)c1cccc(C=CCO)c1 + hydrogen atom, [H]	4.401
C-H	CC(C)c1cccc([C]=CCO)c1 + hydrogen atom, [H]	4.522
O-H	CC(C)c1cccc(C=CC[O])c1 + hydrogen atom, [H]	4.585
C-H	CC(C)c1cccc(C=[C]CO)c1 + hydrogen atom, [H]	4.744
C-H	CC(C)c1[c]c(C=CCO)ccc1 + hydrogen atom, [H]	4.856
C-H	CC(C)c1[c]ccc(C=CCO)c1 + hydrogen atom, [H]	4.869
C-H	CC(C)c1cc[c]c(C=CCO)c1 + hydrogen atom, [H]	4.875
C-H	CC(C)c1c[c]cc(C=CCO)c1 + hydrogen atom, [H]	4.876
C-C	CC(C)c1c[c]ccc1 + [CH]=CCO	5.059

### CC(C)c1cccc(C=Cc2ccc(Cl)cc2)c1

bond	radicals formed	enthalpy of homolysis (eV)
C-C	methyl radical, [CH3] + C[CH]c1cccc(C=Cc2ccc(Cl)cc2)c1	3.317
C-H	C[C](C)c1cccc(C=Cc2ccc(Cl)cc2)c1 + hydrogen atom, [H]	3.764
C-Cl	CC(C)c1cccc(C=Cc2cc[c]cc2)c1 + chlorine atom, [Cl]	4.218
C-C	isopropyl radical, C[CH]C + Clc1ccc(C=Cc2c[c]ccc2)cc1	4.370
C-H	[CH2]C(C)c1cccc(C=Cc2ccc(Cl)cc2)c1 + hydrogen atom, [H]	4.405
C-H	CC(C)c1cccc(C=[C]c2ccc(Cl)cc2)c1 + hydrogen atom, [H]	4.480
C-H	CC(C)c1cccc([C]=Cc2ccc(Cl)cc2)c1 + hydrogen atom, [H]	4.498
C-H	CC(C)c1[c]c(C=Cc2ccc(Cl)cc2)ccc1 + hydrogen atom, [H]	4.845
C-H	CC(C)c1cc[c]c(C=Cc2ccc(Cl)cc2)c1 + hydrogen atom, [H]	4.863
C-H	CC(C)c1[c]ccc(C=Cc2ccc(Cl)cc2)c1 + hydrogen atom, [H]	4.870
C-H	CC(C)c1c[c]cc(C=Cc2ccc(Cl)cc2)c1 + hydrogen atom, [H]	4.877
C-H	CC(C)c1cccc(C=Cc2[c]cc(Cl)cc2)c1 + hydrogen atom, [H]	4.901
C-H	CC(C)c1cccc(C=Cc2c[c]c(Cl)cc2)c1 + hydrogen atom, [H]	4.959
C-C	CC(C)c1c[c]ccc1 + [CH]=Cc1ccc(Cl)cc1	5.075
C-C	[CH]=Cc1cccc(C(C)C)c1 + Clc1cc[c]cc1	5.109

### CC=Cc1cccc(C(=O)O)c1

bond	radicals formed	enthalpy of homolysis (eV)
C-H	[CH2]C=Cc1cccc(C(=O)O)c1 + hydrogen atom, [H]	3.602
C-C	methyl radical, [CH3] + [CH]=Cc1cccc(C(=O)O)c1	4.410
C-H	CC=[C]c1cccc(C(=O)O)c1 + hydrogen atom, [H]	4.533
C-C	CC=Cc1c[c]ccc1 + O=[C]O	4.634
C-H	C[C]=Cc1cccc(C(=O)O)c1 + hydrogen atom, [H]	4.674
O-H	CC=Cc1cccc(C([O])=O)c1 + hydrogen atom, [H]	4.739
C-O	CC=Cc1cccc([C]=O)c1 + hydroxyl radical, [OH]	4.750
C-H	CC=Cc1[c]ccc(C(=O)O)c1 + hydrogen atom, [H]	4.862
C-H	CC=Cc1c[c]cc(C(=O)O)c1 + hydrogen atom, [H]	4.898
C-H	CC=Cc1[c]c(C(=O)O)ccc1 + hydrogen atom, [H]	4.903
C-H	CC=Cc1cc[c]c(C(=O)O)c1 + hydrogen atom, [H]	4.952
C-C	[CH]=CC + O=C(O)c1c[c]ccc1	5.076